**Reaction enthalpies from bond strengths, calculated (isolated molecules, 298.15 K, bond dissociation enthalpies in kcal/mol, from a machine-learned potential, ±0.6 kcal/mol)**

CC(C)(C)c1cccc(OCF)c1 + methane, C → CCF + CC(C)(C)c1cccc(O)c1; broken C-O in CC(C)(C)c1cccc(OCF)c1 73.1, C-H in methane, C 104.7; formed C-C in CCF 92.8, O-H in CC(C)(C)c1cccc(O)c1 86.9; ΔH 177.8 - 179.7 = -1.9 kcal/mol

NC(=O)C1CCCCC1C1CC1 + chlorine, ClCl → hydrogen chloride, Cl + NC(=O)C1CC(Cl)CCC1C1CC1; broken H-C in NC(=O)C1CCCCC1C1CC1 99.0, Cl-Cl in chlorine, ClCl 57.8; formed H-Cl in hydrogen chloride, Cl 103.0, C-Cl in NC(=O)C1CC(Cl)CCC1C1CC1 83.9; ΔH 156.8 - 186.9 = -30.1 kcal/mol